Reaction thermochemistry (calculated, isolated molecules, 298.15 K, ±2 to 5 kJ/mol):

reaction	type	heat of reaction (kJ/mol)	Gibbs energy of reaction (kJ/mol)
C#CN1CCCCCC1 + ClCl ⇌ C#CN1CCCC(Cl)CC1 + Cl	chlorination of a saturated carbon	-134.1	-130.9
C#CN1CCCCCC1 + [H][H] ⇌ C=CN1CCCCCC1	hydrogenation of the C#C bond to C=C	-197.0	-158.0
C#CN1CCCCCC1 + ClCl ⇌ C#CN1CCCCC(Cl)C1 + Cl	chlorination of a saturated carbon	-133.0	-130.7
C#CN1CCCSC1 + ClCl ⇌ C#CN1CSCC(Cl)C1 + Cl	chlorination of a saturated carbon	-128.6	-126.6
C#CN1CCCSC1 + OO ⇌ C#CN1CCCS(=O)C1 + O	oxidation of the sulfur atom with hydrogen peroxide	-215.3	-209.9
C#CN1CCCSC1 + ClCl ⇌ C#CN1CSCCC1Cl + Cl	chlorination of a saturated carbon	-138.9	-136.1
C#CN1CCCSC1 + [H][H] ⇌ C=CN1CCCSC1	hydrogenation of the C#C bond to C=C	-201.7	-162.0
C#CN1COC2C(CC2S(=O)(=O)COCS(N)(=O)=O)C1 + [H][H] ⇌ C=CN1COC2C(CC2S(=O)(=O)COCS(N)(=O)=O)C1	hydrogenation of the C#C bond to C=C	-191.8	-152.6
C#CN1COC2C(CC2S(=O)(=O)COCS(N)(=O)=O)C1 + ClCl ⇌ C#CN1COC2C(CC2S(=O)(=O)COCS(N)(=O)=O)C1Cl + Cl	chlorination of a saturated carbon	-127.0	-125.6
C#CN1COC2C(CC2S(=O)(=O)COCS(N)(=O)=O)C1 + ClCl ⇌ C#CN1COC2C(CC2S(=O)(=O)COC(Cl)S(N)(=O)=O)C1 + Cl	chlorination of a saturated carbon	-115.4	-114.0
C#CN1COC2C(CC2S(=O)(=O)COCS(N)(=O)=O)C1 + [H][H] ⇌ C#CN1CCCC(S(=O)(=O)COCS(N)(=O)=O)COC1	opening of the four-membered ring with hydrogen	-106.5	-74.9